## Computed reaction energies (isolated molecules, 298.15 K, ±3 kJ/mol)

reaction: heat of reaction (kJ/mol), Gibbs energy of reaction (kJ/mol)
- Cc1ccc(CC(=O)OC(C)CCC#N)cc1 + O → Cc1ccc(CC(=O)OC(C)CCC(N)=O)cc1: -68.8, -18.0
- Cc1ccc(CC(=O)OC(C)CCC#N)cc1 + ClCl → Cc1ccc(CC(=O)OC(C)CCC#N)cc1Cl + Cl: -119.8, -114.1
- Cc1ccc(CC(=O)OC(C)CCC#N)cc1 + O → CC(O)CCC#N + Cc1ccc(CC(=O)O)cc1: 24.7, 10.6
- Cc1ccc(CC(=O)OC(C)CCC#N)cc1 + ClCl → Cc1ccc(CC(=O)OC(C)CCC#N)c(Cl)c1 + Cl: -118.5, -116.1
- C#CCCC(=O)OC=C + Br → C#CCCC(=O)OCCBr: -66.2, -19.7
- C#CCCC(=O)OC=C + Br → C#CCCC(=O)OC(C)Br: -76.3, -27.4
- C#CCCC(=O)OC=C + Cl → C#CCCC(=O)OC(C)Cl: -67.6, -21.2
- C#CCCC(=O)OC=C + C=CC=C → C#CCCC(=O)OC1CC=CCC1: -175.1, -111.7